# Enthalpies of homolysis, calculated (isolated molecules, 298.15 K, machine-learned potential, ±0.6 kcal/mol)

## CC(=O)Nc1cccnc1N(C)C

| bond | radicals formed | enthalpy of homolysis (kcal/mol) |
| --- | --- | --- |
| C-C | [CH3] (methyl radical) + CN(C)c1ncccc1N[C]=O | 88.4 |
| C-N | C[C]=O (acetyl radical) + CN(C)c1ncccc1[NH] | 82.4 |
| C-N | CC([NH])=O + CN(C)c1[c]cccn1 | 107.6 |
| C-N | CC(=O)Nc1[c]nccc1 + C[N]C | 94.0 |
| C-N | C[N]c1ncccc1NC(C)=O + [CH3] (methyl radical) | 66.2 |
| C-H | [CH2]C(=O)Nc1cccnc1N(C)C + [H] (hydrogen atom) | 97.8 |
| N-H | CC(=O)[N]c1cccnc1N(C)C + [H] (hydrogen atom) | 93.2 |
| C-H | CC(=O)Nc1[c]ccnc1N(C)C + [H] (hydrogen atom) | 113.3 |
| C-H | CC(=O)Nc1c[c]cnc1N(C)C + [H] (hydrogen atom) | 113.6 |
| C-H | CC(=O)Nc1cc[c]nc1N(C)C + [H] (hydrogen atom) | 108.3 |
| C-H | [CH2]N(C)c1ncccc1NC(C)=O + [H] (hydrogen atom) | 95.6 |

## CC(=O)Nc1cccnc1NC(C)=O

| bond | radicals formed | enthalpy of homolysis (kcal/mol) |
| --- | --- | --- |
| C-C | [CH3] (methyl radical) + CC(=O)Nc1ncccc1N[C]=O | 89.0 |
| C-N | C[C]=O (acetyl radical) + CC(=O)Nc1ncccc1[NH] | 82.2 |
| C-N | CC([NH])=O + CC(=O)Nc1[c]cccn1 | 111.7 |
| C-N | CC(=O)Nc1[c]nccc1 + CC([NH])=O | 110.0 |
| C-N | CC(=O)Nc1cccnc1[NH] + C[C]=O (acetyl radical) | 80.3 |
| C-C | CC(=O)Nc1cccnc1N[C]=O + [CH3] (methyl radical) | 90.8 |
| C-H | [CH2]C(=O)Nc1cccnc1NC(C)=O + [H] (hydrogen atom) | 97.9 |
| N-H | CC(=O)[N]c1cccnc1NC(C)=O + [H] (hydrogen atom) | 95.8 |
| C-H | CC(=O)Nc1[c]ccnc1NC(C)=O + [H] (hydrogen atom) | 113.0 |
| C-H | CC(=O)Nc1c[c]cnc1NC(C)=O + [H] (hydrogen atom) | 114.1 |
| C-H | CC(=O)Nc1cc[c]nc1NC(C)=O + [H] (hydrogen atom) | 109.0 |
| N-H | CC(=O)[N]c1ncccc1NC(C)=O + [H] (hydrogen atom) | 95.4 |
| C-H | [CH2]C(=O)Nc1ncccc1NC(C)=O + [H] (hydrogen atom) | 98.1 |

## CC(=O)Nc1ncccc1-c1ccccc1

| bond | radicals formed | enthalpy of homolysis (kcal/mol) |
| --- | --- | --- |
| C-C | [CH3] (methyl radical) + O=[C]Nc1ncccc1-c1ccccc1 | 87.8 |
| C-N | C[C]=O (acetyl radical) + [NH]c1ncccc1-c1ccccc1 | 83.3 |
| C-N | CC([NH])=O + [c]1ncccc1-c1ccccc1 | 105.7 |
| C-C | CC(=O)Nc1[c]cccn1 + [c]1ccccc1 (phenyl radical) | 114.7 |
| C-H | [CH2]C(=O)Nc1ncccc1-c1ccccc1 + [H] (hydrogen atom) | 97.9 |
| N-H | CC(=O)[N]c1ncccc1-c1ccccc1 + [H] (hydrogen atom) | 98.0 |
| C-H | CC(=O)Nc1n[c]ccc1-c1ccccc1 + [H] (hydrogen atom) | 107.1 |
| C-H | CC(=O)Nc1nc[c]cc1-c1ccccc1 + [H] (hydrogen atom) | 114.4 |
| C-H | CC(=O)Nc1ncc[c]c1-c1ccccc1 + [H] (hydrogen atom) | 112.7 |
| C-H | CC(=O)Nc1ncccc1-c1[c]cccc1 + [H] (hydrogen atom) | 112.1 |
| C-H | CC(=O)Nc1ncccc1-c1c[c]ccc1 + [H] (hydrogen atom) | 112.2 |
| C-H | CC(=O)Nc1ncccc1-c1cc[c]cc1 + [H] (hydrogen atom) | 112.5 |

## CC(=O)Nc1ncccc1Br

| bond | radicals formed | enthalpy of homolysis (kcal/mol) |
| --- | --- | --- |
| C-C | [CH3] (methyl radical) + O=[C]Nc1ncccc1Br | 88.6 |
| C-N | C[C]=O (acetyl radical) + [NH]c1ncccc1Br | 85.1 |
| C-N | CC([NH])=O + Brc1[c]nccc1 | 108.6 |
| C-Br | CC(=O)Nc1[c]cccn1 + [Br] (bromine atom) | 79.3 |
| C-H | [CH2]C(=O)Nc1ncccc1Br + [H] (hydrogen atom) | 98.0 |
| N-H | CC(=O)[N]c1ncccc1Br + [H] (hydrogen atom) | 100.0 |
| C-H | CC(=O)Nc1n[c]ccc1Br + [H] (hydrogen atom) | 108.1 |
| C-H | CC(=O)Nc1nc[c]cc1Br + [H] (hydrogen atom) | 114.6 |
| C-H | CC(=O)Nc1ncc[c]c1Br + [H] (hydrogen atom) | 113.4 |

## CC(=O)Nc1ncccc1C#N

| bond | radicals formed | enthalpy of homolysis (kcal/mol) |
| --- | --- | --- |
| C-C | [CH3] (methyl radical) + N#Cc1cccnc1N[C]=O | 88.7 |
| C-N | C[C]=O (acetyl radical) + N#Cc1cccnc1[NH] | 85.5 |
| C-N | CC([NH])=O + N#Cc1[c]nccc1 | 109.0 |
| C-C | CC(=O)Nc1[c]cccn1 + [C]#N | 130.4 |
| C-H | [CH2]C(=O)Nc1ncccc1C#N + [H] (hydrogen atom) | 98.0 |
| N-H | CC(=O)[N]c1ncccc1C#N + [H] (hydrogen atom) | 101.0 |
| C-H | CC(=O)Nc1n[c]ccc1C#N + [H] (hydrogen atom) | 107.9 |
| C-H | CC(=O)Nc1nc[c]cc1C#N + [H] (hydrogen atom) | 115.4 |
| C-H | CC(=O)Nc1ncc[c]c1C#N + [H] (hydrogen atom) | 114.1 |

## CC(=O)Nc1ncccc1C(C)=O

| bond | radicals formed | enthalpy of homolysis (kcal/mol) |
| --- | --- | --- |
| C-C | [CH3] (methyl radical) + CC(=O)c1cccnc1N[C]=O | 87.4 |
| C-N | C[C]=O (acetyl radical) + CC(=O)c1cccnc1[NH] | 86.8 |
| C-N | CC([NH])=O + CC(=O)c1[c]nccc1 | 107.5 |
| C-C | CC(=O)Nc1[c]cccn1 + C[C]=O (acetyl radical) | 96.5 |
| C-C | CC(=O)Nc1ncccc1[C]=O + [CH3] (methyl radical) | 85.2 |
| C-H | [CH2]C(=O)Nc1ncccc1C(C)=O + [H] (hydrogen atom) | 97.9 |
| N-H | CC(=O)[N]c1ncccc1C(C)=O + [H] (hydrogen atom) | 105.4 |
| C-H | CC(=O)Nc1n[c]ccc1C(C)=O + [H] (hydrogen atom) | 106.9 |
| C-H | CC(=O)Nc1nc[c]cc1C(C)=O + [H] (hydrogen atom) | 114.9 |
| C-H | CC(=O)Nc1ncc[c]c1C(C)=O + [H] (hydrogen atom) | 110.7 |
| C-H | [CH2]C(=O)c1cccnc1NC(C)=O + [H] (hydrogen atom) | 97.1 |